Molecules in contact (calculated, isolated molecules, best geometry found, against the relaxed molecules far apart, from a machine-learned potential, ±0.4 kJ/mol)

pair: energy gained on contact (kJ/mol)
- ethane (CC) with uracil (O=c1cc[nH]c(=O)[nH]1): 11
- F[C@@H]1C=N1 with fluorobenzene (Fc1ccccc1): 16
- benzonitrile (N#Cc1ccccc1) with hydroxylamine (NO): 20
- [O-][N+]#CCF with water (O): 22
- C#CC[C@@H](N)[SiH3] with pyridine (c1ccncc1): 25
- OC1C=C1 with pyrrole (c1cc[nH]c1): 30
- CC(C)CCO with formamide (NC=O): 42
- C[C@@](N)(O)C#N with methylamine (CN): 46